Calculated positions (Å) and forces (eV/Å, ±0.009), distorted molecules. Atoms in the order of the SMILES, hydrogens last

CP(C)[C@H](O)Cc1ccncc1:

Energy above the relaxed shape: 10.885 eV

atom x y z Fx Fy Fz
C1 -2.889 -1.618 1.702 0.332 5.533 -0.380
P2 -1.045 -1.581 1.648 -1.028 -6.719 2.984
C3 -0.993 -3.021 0.394 6.390 -4.689 7.488
C4 -0.435 -0.323 0.778 -2.940 -0.584 -6.996
O5 -1.320 -0.460 -0.638 0.490 -0.532 2.089
C6 0.869 -0.319 0.246 3.271 0.825 4.880
C7 1.334 0.790 -0.437 0.617 12.506 -2.195
C8 1.424 1.248 -1.782 0.530 -12.028 2.547
C9 2.006 2.350 -2.365 -2.156 -11.044 -11.075
N10 2.004 3.407 -1.931 0.116 11.283 8.499
C11 1.698 3.299 -0.463 3.197 6.797 -3.013
C12 1.480 2.293 0.282 -0.530 -7.640 -4.539
H13 -3.267 -0.462 2.053 0.795 -3.348 0.159
H14 -3.155 -1.425 0.652 -0.538 -1.479 0.228
H15 -3.119 -2.484 2.318 -0.678 0.366 -0.404
H16 -1.252 -2.892 -0.518 -2.660 0.996 -5.813
H17 -1.195 -4.151 0.877 -0.498 3.277 -1.127
H18 0.208 -3.396 0.221 -2.554 1.553 0.498
H19 -0.829 0.519 1.126 -0.905 3.961 1.670
H20 -1.171 0.370 -1.045 0.162 1.353 -0.859
H21 1.565 -0.423 1.144 -0.469 0.231 -0.599
H22 1.232 -1.029 -0.320 0.389 -5.029 -2.768
H23 1.536 -0.034 -2.209 -0.483 3.934 -0.719
H24 1.919 2.197 -3.638 1.175 0.529 3.141
H25 2.031 4.270 -0.027 -1.082 -0.691 -0.061
H26 1.252 2.299 1.209 -0.945 0.641 6.363

CCOC(=S)CCC(C)=O:

Energy above the relaxed shape: 0.648 eV

atom x y z Fx Fy Fz
C1 -2.814 2.690 1.004 -1.340 -2.287 -2.037
C2 -1.632 2.255 0.207 -0.062 1.581 -1.723
O3 -1.017 1.182 0.789 0.821 -2.183 1.695
C4 0.072 0.631 0.263 -0.484 -0.472 -1.456
S5 0.747 1.119 -1.160 -0.020 0.097 0.535
C6 0.475 -0.620 1.024 0.402 2.064 0.241
C7 1.578 -1.406 0.356 -0.197 -0.164 0.203
C8 1.043 -2.115 -0.861 -0.859 -1.276 -0.460
C9 2.080 -2.615 -1.881 1.226 3.598 2.721
O10 -0.157 -2.377 -0.944 1.500 0.337 -0.246
H11 -3.291 3.540 0.546 -0.097 0.267 -0.066
H12 -2.531 2.873 1.972 0.506 0.635 2.376
H13 -3.521 1.818 0.989 0.307 0.959 0.229
H14 -0.904 3.029 0.139 0.600 0.940 -0.060
H15 -1.859 2.021 -0.833 -0.305 -0.137 -0.023
H16 -0.427 -1.142 1.248 -0.516 -0.783 -0.256
H17 0.737 -0.177 1.981 0.614 -0.319 0.392
H18 2.454 -0.799 0.096 -0.301 -0.138 0.214
H19 1.886 -2.225 1.020 0.156 0.204 -0.015
H20 2.557 -1.671 -2.267 -0.578 -0.916 -0.167
H21 2.910 -3.111 -1.395 0.031 -0.284 0.386
H22 1.671 -3.210 -2.581 -1.400 -1.723 -2.482

CP(C)C[C@H](CN)C(F)F:

Energy above the relaxed shape: 6.824 eV

atom x y z Fx Fy Fz
C1 1.749 0.140 -2.385 6.200 -4.470 1.221
P2 1.570 0.257 -0.600 -0.705 1.913 0.432
C3 1.439 2.174 -0.561 4.337 -1.104 5.492
C4 -0.240 -0.119 -0.729 -1.470 -3.798 2.169
C5 -1.185 -0.041 0.677 6.555 3.611 1.481
C6 -0.482 -0.770 1.945 4.661 4.428 -4.389
N7 -0.129 -2.096 1.727 -0.780 10.099 -19.340
C8 -2.459 -0.527 0.527 -1.486 -6.456 -1.567
F9 -3.282 -0.373 1.554 -0.911 1.182 0.867
F10 -2.949 -0.064 -0.603 -2.099 1.111 -1.468
H11 1.209 0.927 -2.720 -2.628 1.138 -2.329
H12 1.861 -1.116 -2.535 -1.272 3.746 -0.727
H13 2.848 0.501 -2.602 -1.731 -0.809 0.381
H14 1.086 2.337 0.493 -0.462 -0.092 -0.790
H15 0.778 2.571 -1.199 -2.166 1.534 -2.582
H16 2.446 2.802 -0.366 -1.896 -1.645 -1.412
H17 -0.819 0.406 -1.508 0.542 -0.421 0.111
H18 -0.129 -1.420 -0.985 -0.778 3.770 0.416
H19 -1.291 1.124 0.926 0.480 -2.261 -0.341
H20 -1.029 -0.581 2.741 -2.795 0.322 3.769
H21 0.509 0.018 2.109 -2.207 -2.058 -0.202
H22 0.840 -2.092 1.016 -3.739 -0.178 2.667
H23 0.062 -2.547 2.351 4.669 -11.165 16.148
H24 -2.371 -1.684 0.411 -0.317 1.602 -0.007